# Heats of reaction, calculated (gas phase, 298.15 K, ±0.7 kcal/mol)

reaction: type; heat of reaction (kcal/mol); Gibbs energy of reaction (kcal/mol); log10 K
CC(C)(C)c1cc(N)ccn1 + chlorine, ClCl ⇌ CC(C)(CCl)c1cc(N)ccn1 + hydrogen chloride, Cl: chlorination of a saturated carbon; -29.6; -28.9; 21.2
CC(C)(C)c1cc(N)ccn1 + nitric acid, O[N+](=O)[O-] ⇌ CC(C)(C)c1nccc(N)c1[N+](=O)[O-] + water, O: nitration of the aromatic ring with nitric acid; -23.3; -21.6; 15.8
B(CC1CCC1)C1CCC1 + methane, C ⇌ CBC1CCC1 + methylcyclobutane, CC1CCC1: exchange of groups with methane; 1.3; -1.5; 1.1
B(CC1CCC1)C1CCC1 + hydrogen, [H][H] ⇌ CCC(C)CBC1CCC1: opening of the four-membered ring with hydrogen; -35.2; -27.7; 20.3
CC(=O)Oc1ccc2cc(C#N)oc2c1 + nitric acid, O[N+](=O)[O-] ⇌ CC(=O)Oc1ccc2c([N+](=O)[O-])c(C#N)oc2c1 + water, O: nitration of the aromatic ring with nitric acid; -22.3; -20.9; 15.3
CC(=O)Oc1ccc2cc(C#N)oc2c1 + chlorine, ClCl ⇌ CC(=O)Oc1ccc2c(Cl)c(C#N)oc2c1 + hydrogen chloride, Cl: chlorination of the aromatic ring; -25.3; -24.9; 18.3
N#CCC1C=CC(CO)C=C1 + water, O ⇌ N#CCC1C=CC(CO)CC1O: addition of water to the C=C bond; -9.2; 2.4; -1.7
N#CCC1C=CC(CO)C=C1 + water, O ⇌ NC(=O)CC1C=CC(CO)C=C1: addition of water to the C≡N bond; -16.7; -6.2; 4.5
CON1CCOC(S)C1 + chlorine, ClCl ⇌ CON1CCOC(S)C1Cl + hydrogen chloride, Cl: chlorination of a saturated carbon; -30.7; -29.7; 21.8
CON1CCOC(S)C1 + chlorine, ClCl ⇌ SC1CN(OCCl)CCO1 + hydrogen chloride, Cl: chlorination of a saturated carbon; -33.0; -31.6; 23.1
CCc1cccc(NCC(=O)OC)c1 + water, O ⇌ CCc1cccc(NCC(=O)O)c1 + methanol, CO: hydrolysis of the C(=O)-O bond; 5.1; 3.9; -2.8
CCc1cccc(NCC(=O)OC)c1 + chlorine, ClCl ⇌ CCc1cccc(NCC(=O)OCCl)c1 + hydrogen chloride, Cl: chlorination of a saturated carbon; -27.8; -26.7; 19.6